# Torsional energies (computed, isolated molecules, the rest relaxed at each angle, atoms numbered as in the SMILES, hydrogens last, from a machine-learned potential, ±0.1 kcal/mol)

## N=C/C=C/Cl

N1-C2-C3-C4 angle (degrees)	energy (kcal/mol)
-150	1.7
-120	5.7
-90	7.1
-60	4.6
-30	2.5
0	2.0
30	2.5
60	4.6
90	7.1
120	5.7
150	1.7
180	0.0

## C=C=CCCC

C3-C4-C5-C6 angle (degrees)	energy (kcal/mol)
-150	1.4
-120	3.3
-90	1.3
-60	0.1
-30	2.5
0	4.9
30	2.5
60	0.1
90	1.3
120	3.3
150	1.4
180	0.0

## OC[C@@H](F)Br

O1-C2-C3-F4 angle (degrees)	energy (kcal/mol)
-150	3.1
-120	6.0
-90	3.5
-60	1.3
-30	3.9
0	7.3
30	4.7
60	1.9
90	3.5
120	4.9
150	1.8
180	0.0